**Effects of one substituent (computed, gas phase, 298.15 K, from a machine-learned potential, ±0.02 eV)**

Bond dissociation enthalpy:

| substituent | molecule | product | bond dissociation enthalpy (eV) |
| --- | --- | --- | --- |
| amino | C#CCOCN | C#C[CH]OCN + [H] | 3.637 |
| hydroxy | C#CCOCO | C#C[CH]OCO + [H] | 3.669 |
| acetamido | C#CCOCNC(C)=O | C#C[CH]OCNC(C)=O + [H] | 3.673 |
| trifluoromethyl | C#CCOCC(F)(F)F | C#C[CH]OCC(F)(F)F + [H] | 3.689 |
| vinyl | C#CCOCC=C | C#C[CH]OCC=C + [H] | 3.714 |
| benzyl | C#CCOCCc1ccccc1 | C#C[CH]OCCc1ccccc1 + [H] | 3.715 |
| methylthio | C#CCOCSC | C#C[CH]OCSC + [H] | 3.719 |
| acetyl | C#CCOCC(C)=O | C#C[CH]OCC(C)=O + [H] | 3.727 |
| acetoxy | C#CCOCOC(C)=O | C#C[CH]OCOC(C)=O + [H] | 3.730 |
| nitro | C#CCOC[N+](=O)[O-] | C#C[CH]OC[N+](=O)[O-] + [H] | 3.764 |
| bromo | C#CCOCBr | C#C[CH]OCBr + [H] | 3.771 |
| chloro | C#CCOCCl | C#C[CH]OCCl + [H] | 3.807 |

| substituent | molecule | product | bond dissociation enthalpy (eV) |
| --- | --- | --- | --- |
| ethyl | CCCC(C)CC | C[CH]C(C)CCC + [H] | 4.256 |
| cyclopropyl | CCC(C)CC1CC1 | C[CH]C(C)CC1CC1 + [H] | 4.263 |
| acetoxy | CCC(C)COC(C)=O | C[CH]C(C)COC(C)=O + [H] | 4.272 |
| carbamoyl | CCC(C)CC(N)=O | C[CH]C(C)CC(N)=O + [H] | 4.276 |
| methoxy | CCC(C)COC | C[CH]C(C)COC + [H] | 4.277 |
| acetyl | CCC(C)CC(C)=O | C[CH]C(C)CC(C)=O + [H] | 4.278 |
| mercapto | CCC(C)CS | C[CH]C(C)CS + [H] | 4.278 |
| formyl | CCC(C)CC=O | C[CH]C(C)CC=O + [H] | 4.282 |
| methylthio | CCC(C)CSC | C[CH]C(C)CSC + [H] | 4.287 |
| trifluoromethyl | CCC(C)CC(F)(F)F | C[CH]C(C)CC(F)(F)F + [H] | 4.289 |
| bromo | CCC(C)CBr | C[CH]C(C)CBr + [H] | 4.291 |
| chloro | CCC(C)CCl | C[CH]C(C)CCl + [H] | 4.292 |

Loss of water:

| substituent | molecule | product | reaction enthalpy (eV) |
| --- | --- | --- | --- |
| amino | COCC(N)CO | C=C(N)COC + O | 0.202 |
| vinyl | C=CC(CO)COC | C=CC(=C)COC + O | 0.262 |
| 2-furyl | COCC(CO)c1ccco1 | C=C(COC)c1ccco1 + O | 0.266 |
| 4-fluorophenyl | COCC(CO)c1ccc(F)cc1 | C=C(COC)c1ccc(F)cc1 + O | 0.347 |
| fluoro | COCC(F)CO | C=C(F)COC + O | 0.388 |
| methyl | COCC(C)CO | C=C(C)COC + O | 0.390 |
| silyl | COCC([SiH3])CO | C=C([SiH3])COC + O | 0.393 |
| cyclopropyl | COCC(CO)C1CC1 | C=C(COC)C1CC1 + O | 0.417 |
| hydroxymethyl | COCC(CO)CO | C=C(CO)COC + O | 0.432 |
| H | COCCCO | C=CCOC + O | 0.492 |
| bromo | COCC(Br)CO | C=C(Br)COC + O | 0.492 |